Reaction enthalpies from bond strengths (computed, gas phase, 298.15 K, bond dissociation enthalpies in kJ/mol, from a machine-learned potential, ±2 kJ/mol)

Fc1ccc(N2C=CCC2)cc1 + chloromethane, CCl -> methane, C + Fc1ccc(N2C=CC(Cl)C2)cc1; broken H-C in Fc1ccc(N2C=CCC2)cc1 332.1, C-Cl in chloromethane, CCl 349.7; formed H-C in methane, C 438.0, C-Cl in Fc1ccc(N2C=CC(Cl)C2)cc1 273.9; ΔH 681.8 - 711.9 = -30.1 kJ/mol

CCc1ccc(C(C)(C)C)o1 + hydrogen peroxide, OO -> methanol, CO + CC(C)(C)c1ccc(CO)o1; broken C-C in CCc1ccc(C(C)(C)C)o1 309.7, O-O in hydrogen peroxide, OO 209.5; formed C-O in methanol, CO 384.1, C-O in CC(C)(C)c1ccc(CO)o1 323.1; ΔH 519.2 - 707.2 = -188.0 kJ/mol